Conformers (calculated, isolated molecules, atoms numbered as in the SMILES, hydrogens last, from a machine-learned potential, ±0.4 kJ/mol)

C/C=C(\O[C@@]12CSCC[C@]1(N)CCCCN2)c1cn[nH]n1

conformer  shape                                                                                                                                                                                      relative energy (kJ/mol)
1          C2-C3-O4-C5 -104°; C3-O4-C5-C6 83°; C9-C10-N11-H32 49°; C2-C3-C17-C18 -160°; O4 on C5 axial; N16 on C5 equatorial; N11 on C10 equatorial; C12 on C10 axial                                 0.0
2          C2-C3-O4-C5 99°; C3-O4-C5-C6 76°; C9-C10-N11-H32 52°; C2-C3-C17-C18 134°; O4 on C5 axial; N16 on C5 equatorial; N11 on C10 equatorial; C12 on C10 axial; hydrogen bond N16-H···N11 2.29 Å  0.0
3          C2-C3-O4-C5 120°; C3-O4-C5-C6 93°; C9-C10-N11-H32 -56°; C2-C3-C17-C18 132°                                                                                                                 14.3
4          C2-C3-O4-C5 89°; C3-O4-C5-C6 38°; C9-C10-N11-H32 64°; C2-C3-C17-C18 153°                                                                                                                   15.5

C/C=C(/Oc1cccc(O)c1C#N)C1CCOCC1

conformer  shape                                                                                          relative energy (kJ/mol)
1          C2-C3-O4-C5 77°; C3-O4-C5-C6 0°; C8-C9-O10-H27 180°; C2-C3-C14-C15 113°; C3 on C14 equatorial  0.0
2          C2-C3-O4-C5 12°; C3-O4-C5-C6 -105°; C8-C9-O10-H27 -180°; C2-C3-C14-C15 128°; C3 on C14 axial   8.5
3          C2-C3-O4-C5 21°; C3-O4-C5-C6 -113°; C8-C9-O10-H27 -179°; C2-C3-C14-C15 80°; C3 on C14 axial    10.6
4          C2-C3-O4-C5 -14°; C3-O4-C5-C6 110°; C8-C9-O10-H27 179°; C2-C3-C14-C15 115°                     19.9

C/C=C(\c1n[nH]c(C(C)(C)C(=O)O)n1)[C@@](CO)(OC)C(C)=O

conformer  shape                                                                                                                                                               relative energy (kJ/mol)
1          C2-C3-C4-N5 125°; N6-C7-C8-C9 -133°; C7-C8-C11-O12 9°; C8-C11-O13-H34 -178°; C2-C3-C15-C16 -141°; hydrogen bond N6-H···O12 2.05 Å; hydrogen bond O17-H···N5 1.99 Å  0.0
2          C2-C3-C4-N5 43°; N6-C7-C8-C9 -116°; C7-C8-C11-O12 -3°; C8-C11-O13-H34 180°; C2-C3-C15-C16 -115°; hydrogen bond N6-H···O12 2.06 Å; hydrogen bond O17-H···O22 1.97 Å  2.3
3          C2-C3-C4-N5 -52°; N6-C7-C8-C9 166°; C7-C8-C11-O12 123°; C8-C11-O13-H34 -179°; C2-C3-C15-C16 -142°; hydrogen bond O17-H···N14 1.94 Å                                 5.3
4          C2-C3-C4-N5 -36°; N6-C7-C8-C9 77°; C7-C8-C11-O12 -125°; C8-C11-O13-H34 178°; C2-C3-C15-C16 0°; hydrogen bond O17-H···O22 1.93 Å                                     11.9
5          C2-C3-C4-N5 -39°; N6-C7-C8-C9 -159°; C7-C8-C11-O12 -125°; C8-C11-O13-H34 178°; C2-C3-C15-C16 8°; hydrogen bond O17-H···O18 2.17 Å                                   12.5

C/C=C/C(=N\OCNC(C)=O)c1nnon1

conformer  shape                                                                                         relative energy (kJ/mol)
1          C2-C3-C4-N5 -171°; C4-N5-O6-C7 -177°; N5-O6-C7-N8 67°; O6-C7-N8-C9 85°; C7-N8-C9-C10 -170°    0.0
2          C2-C3-C4-N5 -171°; C4-N5-O6-C7 -176°; N5-O6-C7-N8 67°; O6-C7-N8-C9 87°; C7-N8-C9-C10 -174°    0.2
3          C2-C3-C4-N5 3°; C4-N5-O6-C7 -177°; N5-O6-C7-N8 69°; O6-C7-N8-C9 82°; C7-N8-C9-C10 -170°       0.2
4          C2-C3-C4-N5 -170°; C4-N5-O6-C7 -174°; N5-O6-C7-N8 -170°; O6-C7-N8-C9 -87°; C7-N8-C9-C10 172°  7.7

C/C=C\C(=N/OCNC(C)=O)c1nnon1

conformer  shape                                                                                       relative energy (kJ/mol)
1          C2-C3-C4-N5 54°; C4-N5-O6-C7 -177°; N5-O6-C7-N8 67°; O6-C7-N8-C9 81°; C7-N8-C9-C10 -174°    0.0
2          C2-C3-C4-N5 -53°; C4-N5-O6-C7 176°; N5-O6-C7-N8 -68°; O6-C7-N8-C9 -80°; C7-N8-C9-C10 174°   0.0
3          C2-C3-C4-N5 53°; C4-N5-O6-C7 176°; N5-O6-C7-N8 -66°; O6-C7-N8-C9 -87°; C7-N8-C9-C10 171°    4.2
4          C2-C3-C4-N5 -150°; C4-N5-O6-C7 -176°; N5-O6-C7-N8 67°; O6-C7-N8-C9 86°; C7-N8-C9-C10 -174°  5.3
5          C2-C3-C4-N5 -54°; C4-N5-O6-C7 174°; N5-O6-C7-N8 171°; O6-C7-N8-C9 82°; C7-N8-C9-C10 -173°   9.5

C/C=C/[C@@](C)(CBr)Nc1cnnc(C(F)(F)F)c1

conformer  shape                                                                                           relative energy (kJ/mol)
1          C2-C3-C4-C5 146°; C3-C4-C6-Br7 179°; C3-C4-N8-C9 69°; C4-N8-C9-C10 163°; N12-C13-C14-F15 70°    0.0
2          C2-C3-C4-C5 103°; C3-C4-C6-Br7 178°; C3-C4-N8-C9 -74°; C4-N8-C9-C10 -155°; N12-C13-C14-F15 95°  3.6
3          C2-C3-C4-C5 -18°; C3-C4-C6-Br7 174°; C3-C4-N8-C9 70°; C4-N8-C9-C10 -23°; N12-C13-C14-F15 59°    4.0
4          C2-C3-C4-C5 -4°; C3-C4-C6-Br7 62°; C3-C4-N8-C9 51°; C4-N8-C9-C10 -167°; N12-C13-C14-F15 59°     5.9
5          C2-C3-C4-C5 102°; C3-C4-C6-Br7 178°; C3-C4-N8-C9 -74°; C4-N8-C9-C10 26°; N12-C13-C14-F15 63°    6.0